## Tautomers (computed, gas phase, 298.15 K, from a machine-learned potential, ±0.02 eV)

tautomer A	tautomer B	ΔH (A to B) (eV)	ΔG (A to B) (eV)
CCC=CCC(=O)CC(F)(F)F	CCCC=CC(=O)CC(F)(F)F	-0.089	-0.077
CCC=CC=C(O)CC(F)(F)F	CCCC=CC(=O)CC(F)(F)F	-0.277	-0.257
CCCC=CC(O)=CC(F)(F)F	CCCC=CC(=O)CC(F)(F)F	-0.315	-0.316
CCC=CCC(O)=CC(F)(F)F	CCCC=CC(=O)CC(F)(F)F	-0.412	-0.408
CCC=CCC(O)=CC1CC1	CCCC=CC(=O)CC1CC1	-0.442	-0.455
CCC=CCC(=O)CC1CC1	CCCC=CC(=O)CC1CC1	-0.063	-0.071
CCC=CC=C(O)CC1CC1	CCCC=CC(=O)CC1CC1	-0.296	-0.316
CCCC=CC(O)=CC1CC1	CCCC=CC(=O)CC1CC1	-0.295	-0.319
CCC=CC=C(O)CCC	CCCC=CC(=O)CCC	-0.335	-0.347
CCC=CCC(=O)CCC	CCCC=CC(=O)CCC	-0.072	-0.100
CCC=C(O)C=CCCC	CCCC=CC(=O)CCC	-0.412	-0.431
CCC=CCC(O)=CCC	CCCC=CC(=O)CCC	-0.507	-0.523
CCC=CCC(=O)CCc1ccccc1	CCCC=CC(=O)CCc1ccccc1	-0.072	-0.089
CCC=CCC(O)=CCc1ccccc1	CCCC=CC(=O)CCc1ccccc1	-0.539	-0.567
CCCC=CC(O)=CCc1ccccc1	CCCC=CC(=O)CCc1ccccc1	-0.388	-0.424
CCC=CC=C(O)CCc1ccccc1	CCCC=CC(=O)CCc1ccccc1	-0.333	-0.378
CCCC=CC(O)C=N	CCCC=CC(=O)CN	-0.415	-0.453
CCC=CCC(O)C=N	CCCC=CC(=O)CN	-0.400	-0.443
CCC=CCC(=O)CN	CCCC=CC(=O)CN	-0.068	-0.073
CCCC=CC(O)=CN	CCCC=CC(=O)CN	-0.254	-0.292
CCCC=CC(O)=CN(C)C	CCCC=CC(=O)CN(C)C	-0.182	-0.180
CCC=CCC(O)=CN(C)C	CCCC=CC(=O)CN(C)C	-0.318	-0.319
CCC=CC=C(O)CN(C)C	CCCC=CC(=O)CN(C)C	-0.247	-0.272
CCC=CCC(=O)CN(C)C	CCCC=CC(=O)CN(C)C	-0.061	-0.061
CCC=CCC(=O)CNC(C)=O	CCCC=CC(=O)CNC(C)=O	-0.090	-0.095
CCCCC=C(O)C=NC(C)=O	CCCC=CC(=O)CNC(C)=O	-0.494	-0.545
C=C(O)NCC(=O)CC=CCC	CCCC=CC(=O)CNC(C)=O	-1.198	-1.233
CCC=CCC(=O)CN=C(C)O	CCCC=CC(=O)CNC(C)=O	-0.746	-0.819
CCC=CCC(O)C=S	CCCC=CC(=O)CS	-0.609	-0.629
CCCC=CC(O)C=S	CCCC=CC(=O)CS	-0.661	-0.678
CCCC=CC(O)=CS	CCCC=CC(=O)CS	-0.297	-0.311
CCC=CCC(=O)CS	CCCC=CC(=O)CS	-0.061	-0.057
CCCC=CC(O)=CS(C)(=O)=O	CCCC=CC(=O)CS(C)(=O)=O	-0.145	-0.148
CCC=CCC(=O)CS(C)(=O)=O	CCCC=CC(=O)CS(C)(=O)=O	-0.089	-0.069
CCC=CC=C(O)CS(C)(=O)=O	CCCC=CC(=O)CS(C)(=O)=O	-0.317	-0.325
CCC=CCC(O)=CS(C)(=O)=O	CCCC=CC(=O)CS(C)(=O)=O	-0.245	-0.253
CCC=CCC(=O)C[N+](=O)[O-]	CCCC=CC(=O)C[N+](=O)[O-]	-0.053	-0.050
CCCC=CC(=O)C=[N+]([O-])O	CCCC=CC(=O)C[N+](=O)[O-]	-0.400	-0.383
CCC=CCC(O)=C=[N+]([O-])O	CCCC=CC(=O)C[N+](=O)[O-]	-1.980	-1.962
CCC=CCC(O)=C[N+](=O)[O-]	CCCC=CC(=O)C[N+](=O)[O-]	-0.029	-0.055
CN(C)CC(=O)CC=CC#N	CN(C)CC(=O)C=CCC#N	-0.018	-0.012
CN(C)CC(O)=CC=CC#N	CN(C)CC(=O)C=CCC#N	0.010	-0.023
CN(C)C=C(O)C=CCC#N	CN(C)CC(=O)C=CCC#N	-0.238	-0.252
CN(C)C=C(O)CC=CC#N	CN(C)CC(=O)C=CCC#N	-0.209	-0.221
CN(C)C=C(O)CC=CC(=O)O	CN(C)CC(=O)C=CCC(=O)O	-0.234	-0.186
CN(C)C=C(O)C=CCC(=O)O	CN(C)CC(=O)C=CCC(=O)O	-0.179	-0.124
CN(C)CC(=O)C=CC=C(O)O	CN(C)CC(=O)C=CCC(=O)O	-0.787	-0.728
CN(C)C=C(O)C=CC=C(O)O	CN(C)CC(=O)C=CCC(=O)O	-0.991	-0.927